Geometry and vibrations (computed, gas phase, Å, at the energy minimum)

COC(=O)[C@H]1CCC[C@@H]1Cc1ccccc1CN, C15H21NO2:

39
C15H21NO2
H 1.15 1.99 3.55
C 0.46 1.51 -0.74
H 1.14 0.29 3.01
C -1.52 -0.61 0.25
H -2.51 1.16 0.93
H -2.17 0.71 -1.28
C 1.33 1.63 -3.04
H 1.37 -3.33 0.71
H -2.60 0.48 3.30
N 1.15 -2.88 -0.17
H 2.56 1.31 2.69
C -2.10 0.21 1.23
H 2.12 0.88 -3.13
C 1.17 1.02 0.49
H -0.52 -2.50 -1.35
H 1.44 2.33 -3.86
C -0.09 0.36 -1.60
H 1.08 3.35 -1.73
C 1.48 1.30 2.79
C -0.99 -1.85 0.64
C -1.63 -1.40 2.95
C -1.06 -2.23 1.99
H -0.13 0.15 -3.78
C -2.15 -0.17 2.56
O 1.95 0.10 0.51
C -0.30 -2.79 -0.33
C -0.02 0.92 -3.02
H 0.63 -0.46 -1.54
H -0.37 2.16 -0.42
H 1.55 -1.95 -0.11
H -1.67 -1.72 3.98
H -1.81 -0.90 -1.86
H -0.83 1.65 -3.16
O 0.87 1.76 1.57
C -1.47 -0.12 -1.17
H -0.71 -3.79 -0.20
H -0.66 -3.19 2.28
C 1.42 2.31 -1.67
H 2.44 2.32 -1.28

Harmonic vibrations (cm^-1): 25, 36, 57, 65, 84, 104, 125, 144, 164, 178, 192, 211, 231, 276, 281, 323, 344, 350, 389, 418, 428, 475, 508, 567, 592, 612, 627, 705, 744, 761, 767, 785, 816, 845, 866, 878, 893, 902, 934, 936, 942, 963, 964, 991, 997, 1035, 1054, 1067, 1072, 1090, 1108, 1121, 1127, 1155, 1174, 1180, 1186, 1192, 1208, 1211, 1224, 1239, 1246, 1260, 1297, 1312, 1320, 1326, 1327, 1346, 1352, 1360, 1374, 1392, 1401, 1413, 1480, 1484, 1493, 1494, 1496, 1498, 1504, 1508, 1515, 1526, 1623, 1651, 1685, 1773, 3021, 3028, 3050, 3054, 3055, 3062, 3064, 3074, 3079, 3097, 3103, 3108, 3120, 3147, 3157, 3166, 3177, 3186, 3202, 3484, 3566
Zero-point energy: 894 kJ/mol
Entropy at 298.15 K (vibrations below 60 cm^-1 counted as 60): 560.3 J/(mol K)
Rotational constants (GHz): 0.581, 0.369, 0.315

COC(=O)[C@H]1CCC[C@H]1N[C@]1(N)C[C@H](NC(=O)NC2CNC2)CS1, C15H27N5O3S:

51
C15H27N5O3S
H -4.11 -0.31 -2.14
C -1.11 1.43 2.14
H 4.31 0.04 -1.71
O 1.31 -2.24 2.26
H -2.72 2.70 1.46
H 2.67 1.25 0.74
H -1.14 4.26 2.29
C 2.11 0.35 0.46
H -2.25 -2.53 -4.28
C 2.23 0.12 -1.04
C 3.57 -0.61 -1.25
H 1.41 -0.53 -1.36
H -1.53 1.06 -2.42
H 4.38 -2.10 0.16
C -2.50 1.10 -0.64
N -2.41 0.85 -1.99
C 0.30 -3.25 2.27
N -1.61 2.06 -0.19
C -0.80 3.72 1.41
C 0.41 1.35 1.95
O -3.28 0.53 0.10
N 0.71 0.47 0.85
H -2.85 -2.37 -1.56
C 2.83 -0.86 1.08
H 4.85 -0.44 0.50
H 0.97 1.44 3.91
H 0.15 0.76 0.06
H 0.97 -0.09 3.25
N 1.18 0.89 3.09
H 3.12 -0.66 2.11
H -3.83 -0.27 -4.64
H -1.31 1.74 3.16
H -0.51 -2.96 1.61
H 0.71 -4.20 1.93
C -2.45 -1.72 -2.33
C -3.09 -0.32 -2.50
N -2.91 -2.02 -3.71
H -1.37 -1.64 -2.23
H -1.56 0.45 1.97
H -0.84 4.40 0.56
H 2.17 1.06 -1.59
C -2.99 -0.57 -4.01
H -2.06 -0.15 -4.41
H -0.04 -3.32 3.29
C -1.68 2.49 1.20
H 3.43 -1.47 -1.91
C 4.03 -1.07 0.15
H -1.32 2.76 -0.86
O 1.64 -2.71 0.09
S 0.91 3.14 1.66
C 1.89 -2.03 1.06

Harmonic vibrations (cm^-1): 2, 21, 24, 42, 50, 52, 64, 71, 80, 94, 106, 114, 144, 157, 174, 182, 197, 236, 240, 246, 283, 300, 311, 328, 356, 364, 383, 397, 399, 418, 440, 477, 489, 513, 522, 537, 598, 624, 639, 667, 681, 750, 754, 764, 767, 784, 793, 808, 818, 834, 854, 884, 893, 896, 913, 921, 950, 971, 974, 983, 998, 1004, 1018, 1024, 1028, 1036, 1050, 1063, 1086, 1096, 1119, 1120, 1125, 1140, 1144, 1168, 1184, 1193, 1200, 1208, 1210, 1217, 1228, 1232, 1244, 1253, 1257, 1263, 1270, 1279, 1289, 1307, 1315, 1316, 1331, 1339, 1342, 1344, 1353, 1373, 1382, 1388, 1398, 1428, 1477, 1479, 1485, 1486, 1493, 1495, 1506, 1507, 1508, 1513, 1517, 1532, 1552, 1631, 1763, 1784, 2986, 2999, 3002, 3040, 3048, 3056, 3059, 3062, 3064, 3072, 3090, 3102, 3108, 3111, 3115, 3126, 3127, 3129, 3145, 3146, 3174, 3482, 3543, 3553, 3597, 3600, 3612
Zero-point energy: 1152 kJ/mol
Entropy at 298.15 K (vibrations below 60 cm^-1 counted as 60): 705.4 J/(mol K)
Rotational constants (GHz): 0.239, 0.180, 0.133

COC(=O)[C@H]1CCC[C@H]1N[C@]1(N)C[C@@H](NC(=O)NC2CNC2)CS1, C15H27N5O3S:

51
C15H27N5O3S
C -0.53 1.02 1.84
H -0.11 2.32 0.23
C 0.09 2.28 1.30
H 2.01 3.16 0.98
H -2.17 -3.90 -1.76
H 4.60 2.05 0.72
O -0.71 -2.45 -0.43
C 1.61 2.97 3.10
N 3.97 1.91 -0.06
H 1.33 1.46 -0.94
H 1.83 2.16 3.79
H -0.32 2.92 4.08
O -1.63 0.68 1.17
C 1.42 -0.70 -0.68
H -0.26 4.39 1.42
H 0.23 4.56 3.77
H -3.20 -0.57 1.06
H -4.78 -4.12 -2.91
H 4.51 1.66 -0.87
H -3.71 -1.42 -2.65
O -0.11 0.39 2.79
H 2.05 0.44 2.04
C 1.60 2.41 1.66
N -1.15 -2.37 -2.67
H -2.68 -3.19 -4.70
C 3.02 0.88 0.29
H 0.83 -0.71 0.24
H -4.16 -2.52 -1.33
H 0.88 -0.98 -2.69
N -4.33 -3.34 -3.36
H 3.02 -1.92 -1.48
N 0.52 -1.05 -1.75
H -2.81 -4.81 -3.98
C -0.46 -1.99 -1.53
S 3.79 -0.81 0.54
C 2.58 -1.68 -0.50
H 2.63 0.65 -1.82
C 2.06 0.65 -0.88
C -2.96 -3.74 -3.80
C -2.30 -0.49 1.65
H -1.67 -1.37 1.49
N 2.45 1.24 1.56
C -0.51 3.50 2.01
H -1.59 3.46 2.09
C 0.21 3.55 3.36
H -1.15 -1.70 -3.43
C -2.35 -3.15 -2.53
H 2.26 -2.60 -0.02
H -2.53 -0.38 2.70
H 2.40 3.71 3.20
C -3.71 -2.46 -2.32

Harmonic vibrations (cm^-1): 8, 12, 26, 37, 42, 62, 76, 77, 85, 102, 113, 131, 138, 155, 159, 169, 193, 208, 226, 234, 264, 292, 306, 324, 352, 358, 366, 392, 407, 416, 444, 467, 484, 502, 509, 547, 574, 598, 618, 672, 711, 726, 766, 770, 774, 775, 784, 835, 843, 844, 858, 868, 873, 887, 888, 902, 916, 938, 965, 987, 988, 992, 1022, 1031, 1032, 1035, 1047, 1054, 1080, 1087, 1104, 1131, 1134, 1138, 1160, 1162, 1189, 1191, 1197, 1203, 1210, 1218, 1225, 1238, 1249, 1256, 1265, 1267, 1273, 1281, 1286, 1302, 1311, 1320, 1324, 1333, 1343, 1351, 1369, 1371, 1375, 1393, 1402, 1415, 1481, 1482, 1491, 1494, 1498, 1499, 1499, 1503, 1506, 1517, 1517, 1522, 1559, 1643, 1752, 1771, 3019, 3038, 3044, 3044, 3047, 3063, 3068, 3068, 3073, 3098, 3100, 3100, 3108, 3110, 3113, 3128, 3129, 3133, 3133, 3160, 3177, 3506, 3528, 3575, 3601, 3601, 3608
Zero-point energy: 1151 kJ/mol
Entropy at 298.15 K (vibrations below 60 cm^-1 counted as 60): 707.1 J/(mol K)
Rotational constants (GHz): 0.332, 0.132, 0.105

COC(=O)[C@H]1CCC[C@@H]1OC(F)(F)F, C8H11F3O3:

25
C8H11F3O3
C -1.20 0.09 -0.11
H 0.67 0.70 -0.99
H 0.74 -2.19 -0.10
O 2.34 0.44 0.79
H 3.18 -0.44 2.47
H 2.71 1.25 2.67
C -0.82 -1.80 -1.54
C 3.14 0.52 1.98
H -1.47 0.39 0.90
F -2.69 2.44 0.41
C 0.53 -1.47 -0.90
H -0.93 -1.27 -2.48
C 1.07 0.08 1.00
H -0.95 -2.86 -1.73
C -1.80 -1.25 -0.51
H -2.82 -1.14 -0.87
H -1.81 -1.89 0.37
O -1.71 1.08 -1.05
C 0.32 -0.06 -0.29
C -1.79 2.32 -0.57
F -0.63 2.76 -0.07
H 1.36 -1.49 -1.60
O 0.61 -0.15 2.09
H 4.12 0.84 1.65
F -2.15 3.12 -1.56

Harmonic vibrations (cm^-1): 4, 28, 39, 78, 118, 134, 156, 189, 212, 247, 299, 320, 349, 410, 456, 486, 543, 621, 632, 640, 697, 742, 776, 848, 883, 888, 929, 936, 945, 973, 1026, 1051, 1058, 1108, 1112, 1167, 1183, 1186, 1209, 1214, 1234, 1251, 1271, 1300, 1321, 1322, 1339, 1350, 1361, 1389, 1428, 1481, 1483, 1497, 1498, 1508, 1513, 1788, 3048, 3055, 3060, 3067, 3110, 3118, 3127, 3128, 3134, 3150, 3183
Zero-point energy: 511 kJ/mol
Entropy at 298.15 K (vibrations below 60 cm^-1 counted as 60): 487.6 J/(mol K)
Rotational constants (GHz): 0.914, 0.499, 0.381